## Effects of one substituent, computed (isolated molecules, 298.15 K, ±2 kJ/mol)

### Bond dissociation enthalpy

substituent	molecule	product	bond dissociation enthalpy (kJ/mol)
ethyl	CCCCC(C)F	[CH2]CCC + C[CH]F	381
dimethylamino	CC(F)CCN(C)C	C[CH]F + [CH2]CN(C)C	382
hydroxymethyl	CC(F)CCCO	C[CH]F + [CH2]CCO	384
formyl	CC(F)CCC=O	C[CH]F + [CH2]CC=O	384
carboxy	CC(F)CCC(=O)O	C[CH]F + [CH2]CC(=O)O	385
methoxycarbonyl	COC(=O)CCC(C)F	[CH2]CC(=O)OC + C[CH]F	386
carbamoyl	CC(F)CCC(N)=O	C[CH]F + [CH2]CC(N)=O	388
acetamido	CC(=O)NCCC(C)F	[CH2]CNC(C)=O + C[CH]F	388

substituent	molecule	product	bond dissociation enthalpy (kJ/mol)
allyl	C=CCCC(C=C)CC=C	[CH]=CCCC(C=C)CC=C + [H]	464
trimethylsilyl	C=CCCC(C=C)[Si](C)(C)C	[CH]=CCCC(C=C)[Si](C)(C)C + [H]	464
propynyl	C=CCCC(C#CC)C=C	[CH]=CCCC(C#CC)C=C + [H]	464
formyl	C=CCCC(C=C)C=O	[CH]=CCCC(C=C)C=O + [H]	465
fluoro	C=CCCC(F)C=C	[CH]=CCCC(F)C=C + [H]	465
acetyl	C=CCCC(C=C)C(C)=O	[CH]=CCCC(C=C)C(C)=O + [H]	466
bromo	C=CCCC(Br)C=C	[CH]=CCCC(Br)C=C + [H]	467
methoxy	C=CCCC(C=C)OC	[CH]=CCCC(C=C)OC + [H]	467

### Deprotonation enthalpy

substituent	molecule	product	deprotonation enthalpy (kJ/mol)
nitro	C=CCNC(=O)NC[N+](=O)[O-]	C=CCNC(=O)N[CH-][N+](=O)[O-]	1436
acetyl	C=CCNC(=O)NCC(C)=O	C=CCNC(=O)N[CH-]C(C)=O	1456
formyl	C=CCNC(=O)NCC=O	C=CCNC(=O)N[CH-]C=O	1475
carboxy	C=CCNC(=O)NCC(=O)O	C=CCNC(=O)N[CH-]C(=O)O	1479
methylsulfonyl	C=CCNC(=O)NCS(C)(=O)=O	C=CCNC(=O)N[CH-]S(C)(=O)=O	1481
cyano	C=CCNC(=O)NCC#N	C=CCNC(=O)N[CH-]C#N	1483
methoxycarbonyl	C=CCNC(=O)NCC(=O)OC	C=CCNC(=O)N[CH-]C(=O)OC	1486
carbamoyl	C=CCNC(=O)NCC(N)=O	C=CCNC(=O)N[CH-]C(N)=O	1508